Effects of one substituent, calculated (isolated molecules, 298.15 K, from a machine-learned potential, ±0.5 kcal/mol):

Addition of hydrogen cyanide to the carbonyl group with C#N:

{"substituent": "trifluoromethoxy", "molecule": "O=C1CCCC1OC(F)(F)F", "product": "N#CC1(O)CCCC1OC(F)(F)F", "reaction_enthalpy_kcal_per_mol": -12.0}
{"substituent": "propargyl", "molecule": "C#CCC1CCCC1=O", "product": "C#CCC1CCCC1(O)C#N", "reaction_enthalpy_kcal_per_mol": -10.1}
{"substituent": "amino", "molecule": "NC1CCCC1=O", "product": "N#CC1(O)CCCC1N", "reaction_enthalpy_kcal_per_mol": -13.6}
{"substituent": "dihydroxyboryl", "molecule": "O=C1CCCC1B(O)O", "product": "N#CC1(O)CCCC1B(O)O", "reaction_enthalpy_kcal_per_mol": -5.3}
{"substituent": "carboxymethyl", "molecule": "O=C(O)CC1CCCC1=O", "product": "N#CC1(O)CCCC1CC(=O)O", "reaction_enthalpy_kcal_per_mol": -11.5}

Bond dissociation enthalpy:

{"substituent": "carbamoyl", "molecule": "CNC(=O)NCC(N)=O", "product": "C[N]C(=O)NCC(N)=O + [H]", "bond_dissociation_enthalpy_kcal_per_mol": 101.8}
{"substituent": "fluoro", "molecule": "CNC(=O)NCF", "product": "C[N]C(=O)NCF + [H]", "bond_dissociation_enthalpy_kcal_per_mol": 103.0}
{"substituent": "acetoxy", "molecule": "CNC(=O)NCOC(C)=O", "product": "C[N]C(=O)NCOC(C)=O + [H]", "bond_dissociation_enthalpy_kcal_per_mol": 102.9}
{"substituent": "hydroxymethyl", "molecule": "CNC(=O)NCCO", "product": "C[N]C(=O)NCCO + [H]", "bond_dissociation_enthalpy_kcal_per_mol": 101.3}
{"substituent": "H", "molecule": "CNC(=O)NC", "product": "C[N]C(=O)NC + [H]", "bond_dissociation_enthalpy_kcal_per_mol": 100.7}

{"substituent": "methylsulfonyl", "molecule": "CS(=O)(=O)C(CC#N)C(=O)O", "product": "CS(=O)(=O)C([CH]C#N)C(=O)O + [H]", "bond_dissociation_enthalpy_kcal_per_mol": 95.2}
{"substituent": "ethynyl", "molecule": "C#CC(CC#N)C(=O)O", "product": "C#CC([CH]C#N)C(=O)O + [H]", "bond_dissociation_enthalpy_kcal_per_mol": 95.3}
{"substituent": "H", "molecule": "N#CCCC(=O)O", "product": "N#C[CH]CC(=O)O + [H]", "bond_dissociation_enthalpy_kcal_per_mol": 93.6}
{"substituent": "acetyl", "molecule": "CC(=O)C(CC#N)C(=O)O", "product": "CC(=O)C([CH]C#N)C(=O)O + [H]", "bond_dissociation_enthalpy_kcal_per_mol": 94.8}
{"substituent": "aminomethyl", "molecule": "N#CCC(CN)C(=O)O", "product": "N#C[CH]C(CN)C(=O)O + [H]", "bond_dissociation_enthalpy_kcal_per_mol": 92.6}